Geometry (computed, isolated molecules, Å, at the energy minimum)

CC(=O)NC/C=C\Cc1ccccc1, C12H15NO:

Rotational constants (GHz): 1.214, 0.380, 0.308

29
CC(=O)NC/C=C\Cc1ccccc1
H -2.8290 2.2645 -3.0196
C 1.4906 -2.0607 1.9511
C 0.9944 1.7680 -1.9710
C 1.6217 0.0457 0.5722
H -1.1189 -3.4997 3.5635
C 1.3588 0.3120 -1.9453
H 1.1340 2.2287 -0.9979
H -2.2539 -1.4938 2.6626
H -0.6528 1.9336 -3.3152
H -3.2974 2.9115 -1.4335
H 2.5457 -2.2142 1.7598
N -0.3938 1.9888 -2.3476
H 1.3861 -0.1830 -2.9103
C 1.6339 -0.4140 -0.8589
C -1.3786 2.0074 -1.4139
H 1.6217 2.2982 -2.6876
H 1.1722 1.0328 0.6553
H 1.8792 -1.4614 -1.0022
H 1.2879 -3.8578 3.1054
C -0.5677 -2.7847 2.9692
C -0.4976 -0.7353 1.6948
H -3.3057 1.1742 -1.7051
C -2.7867 2.1001 -1.9452
C 0.7839 -2.9860 2.7114
C 0.8590 -0.9292 1.4363
H 2.6511 0.1090 0.9350
C -1.2043 -1.6573 2.4607
O -1.1431 1.9617 -0.2169
H -0.9908 0.1408 1.2931

CC(=O)NC/C=C/Cl, C5H8ClNO:

Rotational constants (GHz): 4.670, 0.569, 0.563

16
CC(=O)NC/C=C/Cl
H 0.6186 -0.7668 -2.8266
H 0.9780 -0.8978 3.1476
H -0.9318 -0.1853 -3.4628
H -1.6159 -0.0520 0.9462
C -0.6022 -0.4480 0.9519
H -0.6128 -1.4250 1.4334
C -0.1156 0.0343 -2.7789
H 0.5841 -1.1768 -0.6498
Cl 2.0791 1.1551 3.5981
C 1.0170 0.1013 2.7390
N -0.2166 -0.6106 -0.4371
H 0.3448 0.9662 -3.0984
O -1.5315 1.0795 -1.1612
C 0.3108 0.4891 1.6833
H 0.3829 1.5038 1.3135
C -0.6889 0.2329 -1.3983

CC(=O)NC/C=C/O, C5H9NO2:

Rotational constants (GHz): 5.047, 0.828, 0.823

17
CC(=O)NC/C=C/O
C 1.2073 -1.0816 0.5646
H 3.1067 -2.0113 0.7171
C 2.7111 -1.0333 0.4556
O -2.5481 2.7914 -0.0869
C -0.9299 -0.5844 -0.5122
C -2.0806 1.6075 -0.5661
H -1.1535 0.8427 1.1626
H 3.0599 -0.7569 -0.5370
C -1.3981 0.6904 0.1171
H 1.0217 -0.2368 -1.2805
O 0.6440 -1.4515 1.5805
H -2.3117 2.8638 0.8414
H -2.3399 1.4796 -1.6082
H -1.3012 -0.6601 -1.5334
H -1.2958 -1.4414 0.0493
H 3.0880 -0.3166 1.1820
N 0.5200 -0.7014 -0.5459

CC(=O)NC/C=C/P(C)(C)=O, C7H14NO2P:

Rotational constants (GHz): 1.733, 0.430, 0.408

25
CC(=O)NC/C=C/P(C)(C)=O
H 0.7131 -1.5666 2.7857
H -0.7625 -4.2217 0.0940
O 0.2391 2.8838 0.9197
H -0.0213 -3.1757 2.6545
H -2.0136 3.2249 -1.4491
N 0.2347 2.0738 -1.1885
C -1.6884 3.3442 -0.4178
H -2.4082 2.8654 0.2427
P 0.5607 -2.2773 0.5178
C 0.0042 -2.1744 2.2269
C 0.3960 -0.6080 -0.1064
H -0.4767 -3.2816 -1.3797
C 1.4795 0.0205 -0.5626
O 1.9184 -2.8326 0.3522
H -0.2952 1.9510 -2.0308
H -0.5663 -0.1070 -0.0755
H -1.7019 -2.7431 -0.2089
C 1.5216 1.4333 -1.0651
C -0.3245 2.7558 -0.1514
H -1.6613 4.4014 -0.1676
H 2.4245 -0.5144 -0.5560
C -0.7270 -3.2162 -0.3226
H 2.1186 2.0286 -0.3728
H 2.0225 1.4604 -2.0333
H -0.9859 -1.7246 2.2946

CC(=O)NC/C=C\P(C)(C)=O, C7H14NO2P:

Rotational constants (GHz): 1.515, 0.668, 0.559

25
CC(=O)NC/C=C\P(C)(C)=O
H -1.4141 -1.2145 -3.2383
H -1.3844 1.3678 2.9408
H 2.2137 -1.0934 1.7520
C -1.9061 -0.3879 -0.3784
C 0.7067 -1.2599 -1.1694
O 0.6101 -0.2982 3.1879
C -0.4597 1.7303 2.4992
H -0.6639 2.2362 1.5575
C 1.6977 -1.3819 -0.2766
H 2.3320 -2.2588 -0.3686
C 0.4874 0.5667 2.3341
H 0.9346 1.2304 0.4466
H -2.2538 -1.3916 -0.6196
N 1.1988 0.5786 1.1770
P -0.4931 0.0612 -1.3987
H -2.7091 0.3283 -0.5488
H -1.6142 -0.3587 0.6699
O -0.0052 1.4447 -1.1688
H -0.2054 -0.0199 -3.7643
H -1.8321 0.5120 -3.3138
C 2.1073 -0.4855 0.8529
H -0.0147 2.4412 3.1936
H 3.0984 -0.0840 0.6210
H 0.6101 -2.0609 -1.8960
C -1.0411 -0.2020 -3.0912

CC(=O)NC/C=C\S(C)(=O)=O, C6H11NO3S:

Rotational constants (GHz): 2.164, 0.487, 0.458

22
CC(=O)NC/C=C\S(C)(=O)=O
H 1.0920 -2.1144 3.3302
H 0.8392 -1.1410 -1.8220
O -0.7235 0.0149 3.3895
H -0.7314 3.0212 -1.8696
C -0.4592 -1.3300 -0.1517
H 1.5216 -0.4945 -0.3196
S 0.1573 -0.2228 2.2866
H 0.2508 1.4461 -0.5813
C 1.4952 -1.2211 2.8616
H -0.8607 2.6126 -3.5922
N 0.1872 0.7357 -1.2909
H -2.2203 2.3059 -2.5212
O -0.9458 -0.0234 -3.0896
H 2.1410 -1.4705 2.0242
C -0.6395 0.9035 -2.3573
C 0.6163 -0.5931 -0.9105
C -0.7057 -1.2602 1.1586
C -1.1344 2.3086 -2.5850
H 2.0286 -0.6158 3.5915
H -1.1188 -1.9484 -0.7485
O 0.7270 0.8880 1.5714
H -1.5168 -1.8016 1.6259